Computed electron affinities of radicals (isolated molecules, 298.15 K, machine-learned potential, ±1.9 kJ/mol)

{"radical": "[S]Cc1ccccc1", "anion": "[S-]Cc1ccccc1", "electron_affinity_kj_per_mol": 214.3}